Conformers, calculated (isolated molecules, atoms numbered as in the SMILES, hydrogens last, machine-learned potential, ±0.1 kcal/mol)

C=CC[C@@H](CO)[Si](C)(C)C

{"conformer": "1", "shape": "C1-C2-C3-C4 -118°; C2-C3-C4-C5 63°; C3-C4-C5-O6 -74°; C4-C5-O6-H19 62°; C3-C4-Si7-C8 -67°", "relative_energy_kcal_per_mol": 0.00}
{"conformer": "2", "shape": "C1-C2-C3-C4 111°; C2-C3-C4-C5 -56°; C3-C4-C5-O6 82°; C4-C5-O6-H19 -70°; C3-C4-Si7-C8 -50°", "relative_energy_kcal_per_mol": 0.26}
{"conformer": "3", "shape": "C1-C2-C3-C4 127°; C2-C3-C4-C5 170°; C3-C4-C5-O6 69°; C4-C5-O6-H19 -176°; C3-C4-Si7-C8 -159°", "relative_energy_kcal_per_mol": 0.31}
{"conformer": "4", "shape": "C1-C2-C3-C4 115°; C2-C3-C4-C5 66°; C3-C4-C5-O6 68°; C4-C5-O6-H19 -175°; C3-C4-Si7-C8 -43°", "relative_energy_kcal_per_mol": 0.65}
{"conformer": "5", "shape": "C1-C2-C3-C4 -125°; C2-C3-C4-C5 -65°; C3-C4-C5-O6 -175°; C4-C5-O6-H19 179°; C3-C4-Si7-C8 -86°", "relative_energy_kcal_per_mol": 1.53}

C=CC[C@@H](CO)c1ccc(F)cc1

{"conformer": "1", "shape": "C1-C2-C3-C4 119°; C2-C3-C4-C5 174°; C3-C4-C5-O6 -175°; C4-C5-O6-H22 -57°; C3-C4-C7-C8 124°", "relative_energy_kcal_per_mol": 0.00}
{"conformer": "2", "shape": "C1-C2-C3-C4 -122°; C2-C3-C4-C5 66°; C3-C4-C5-O6 -176°; C4-C5-O6-H22 -57°; C3-C4-C7-C8 122°", "relative_energy_kcal_per_mol": 0.19}
{"conformer": "3", "shape": "C1-C2-C3-C4 123°; C2-C3-C4-C5 176°; C3-C4-C5-O6 64°; C4-C5-O6-H22 67°; C3-C4-C7-C8 140°", "relative_energy_kcal_per_mol": 0.51}
{"conformer": "4", "shape": "C1-C2-C3-C4 -5°; C2-C3-C4-C5 172°; C3-C4-C5-O6 -176°; C4-C5-O6-H22 -57°; C3-C4-C7-C8 137°", "relative_energy_kcal_per_mol": 0.81}
{"conformer": "5", "shape": "C1-C2-C3-C4 118°; C2-C3-C4-C5 173°; C3-C4-C5-O6 -61°; C4-C5-O6-H22 -179°; C3-C4-C7-C8 123°", "relative_energy_kcal_per_mol": 0.92}

C=CC[C@@H](CO)c1ccncc1

{"conformer": "1", "shape": "C1-C2-C3-C4 119°; C2-C3-C4-C5 175°; C3-C4-C5-O6 -175°; C4-C5-O6-H21 -61°; C3-C4-C7-C8 124°", "relative_energy_kcal_per_mol": 0.00}
{"conformer": "2", "shape": "C1-C2-C3-C4 -120°; C2-C3-C4-C5 64°; C3-C4-C5-O6 -73°; C4-C5-O6-H21 65°; C3-C4-C7-C8 118°", "relative_energy_kcal_per_mol": 0.50}
{"conformer": "3", "shape": "C1-C2-C3-C4 118°; C2-C3-C4-C5 174°; C3-C4-C5-O6 -61°; C4-C5-O6-H21 -179°; C3-C4-C7-C8 -57°", "relative_energy_kcal_per_mol": 0.71}
{"conformer": "4", "shape": "C1-C2-C3-C4 -4°; C2-C3-C4-C5 172°; C3-C4-C5-O6 -175°; C4-C5-O6-H21 -62°; C3-C4-C7-C8 139°", "relative_energy_kcal_per_mol": 0.72}
{"conformer": "5", "shape": "C1-C2-C3-C4 112°; C2-C3-C4-C5 67°; C3-C4-C5-O6 -177°; C4-C5-O6-H21 -59°; C3-C4-C7-C8 124°", "relative_energy_kcal_per_mol": 0.84}

C=CC[C@@H]([SiH3])CO

{"conformer": "1", "shape": "C1-C2-C3-C4 119°; C2-C3-C4-Si5 173°; C3-C4-C6-O7 73°; C4-C6-O7-H19 -62°", "relative_energy_kcal_per_mol": 0.00}
{"conformer": "2", "shape": "C1-C2-C3-C4 -121°; C2-C3-C4-Si5 -74°; C3-C4-C6-O7 53°; C4-C6-O7-H19 -78°", "relative_energy_kcal_per_mol": 0.58}
{"conformer": "3", "shape": "C1-C2-C3-C4 -120°; C2-C3-C4-Si5 59°; C3-C4-C6-O7 59°; C4-C6-O7-H19 -179°", "relative_energy_kcal_per_mol": 0.76}
{"conformer": "4", "shape": "C1-C2-C3-C4 -113°; C2-C3-C4-Si5 -61°; C3-C4-C6-O7 61°; C4-C6-O7-H19 -175°", "relative_energy_kcal_per_mol": 0.76}
{"conformer": "5", "shape": "C1-C2-C3-C4 113°; C2-C3-C4-Si5 -62°; C3-C4-C6-O7 57°; C4-C6-O7-H19 179°", "relative_energy_kcal_per_mol": 1.00}

C=CCC[C@@H](C#N)CO

{"conformer": "1", "shape": "C1-C2-C3-C4 118°; C2-C3-C4-C5 177°; C3-C4-C5-C6 61°; C4-C5-C8-O9 177°; C5-C8-O9-H20 67°", "relative_energy_kcal_per_mol": 0.00}
{"conformer": "2", "shape": "C1-C2-C3-C4 118°; C2-C3-C4-C5 177°; C3-C4-C5-C6 59°; C4-C5-C8-O9 -61°; C5-C8-O9-H20 -69°", "relative_energy_kcal_per_mol": 0.19}
{"conformer": "3", "shape": "C1-C2-C3-C4 1°; C2-C3-C4-C5 178°; C3-C4-C5-C6 61°; C4-C5-C8-O9 178°; C5-C8-O9-H20 68°", "relative_energy_kcal_per_mol": 0.21}
{"conformer": "4", "shape": "C1-C2-C3-C4 120°; C2-C3-C4-C5 -59°; C3-C4-C5-C6 175°; C4-C5-C8-O9 -179°; C5-C8-O9-H20 64°", "relative_energy_kcal_per_mol": 0.26}
{"conformer": "5", "shape": "C1-C2-C3-C4 -113°; C2-C3-C4-C5 62°; C3-C4-C5-C6 59°; C4-C5-C8-O9 -57°; C5-C8-O9-H20 -164°", "relative_energy_kcal_per_mol": 0.72}

C=CCC[C@@H](CO)B(O)O

{"conformer": "1", "shape": "C1-C2-C3-C4 -118°; C2-C3-C4-C5 -172°; C3-C4-C5-C6 -62°; C4-C5-C6-O7 -173°; C5-C6-O7-H21 -179°; hydrogen bond O9-H···O7 1.91 Å", "relative_energy_kcal_per_mol": 0.00}
{"conformer": "2", "shape": "C1-C2-C3-C4 118°; C2-C3-C4-C5 -177°; C3-C4-C5-C6 172°; C4-C5-C6-O7 177°; C5-C6-O7-H21 -73°; hydrogen bond O7-H···O10 2.28 Å", "relative_energy_kcal_per_mol": 2.72}
{"conformer": "3", "shape": "C1-C2-C3-C4 118°; C2-C3-C4-C5 -69°; C3-C4-C5-C6 154°; C4-C5-C6-O7 -171°; C5-C6-O7-H21 -175°; hydrogen bond O9-H···O7 1.92 Å", "relative_energy_kcal_per_mol": 3.65}